Conformers of N[C@@]1(Cl)C[C@@H]2C[C@@]2(C(F)(F)F)CCN1, computed (isolated molecules, atoms numbered as in the SMILES, hydrogens last, ±0.4 kJ/mol)

| conformer | shape | ΔE (kJ/mol) |
| --- | --- | --- |
| 1 | H15-N1-C2-Cl3 60°; C6-C7-C8-F9 -165° | 0.00 |
| 2 | H15-N1-C2-Cl3 -69°; C6-C7-C8-F9 71° | 0.70 |
| 3 | H15-N1-C2-Cl3 -171°; C6-C7-C8-F9 -43° | 8.53 |
| 4 | H15-N1-C2-Cl3 55°; C6-C7-C8-F9 -170° | 11.04 |
| 5 | H15-N1-C2-Cl3 -165°; C6-C7-C8-F9 -42° | 22.62 |